**Heats of reaction (calculated, isolated molecules, 298.15 K, from a machine-learned potential, ±3 kJ/mol)**

reaction	type	ΔH (kJ/mol)	Gibbs energy of reaction (kJ/mol)
CC(=O)NCNS(=O)(=O)CS(C)(=O)=O + C (methane) = CC (ethane) + CS(=O)(=O)CS(=O)(=O)NCNC=O	exchange of groups with methane	41	39
CC(=O)NCNS(=O)(=O)CS(C)(=O)=O + O (water) = CC(=O)O (acetic acid) + CS(=O)(=O)CS(=O)(=O)NCN	hydrolysis of the C(=O)-N bond	21	14
CC(=O)NCNS(=O)(=O)CS(C)(=O)=O + ClCl (chlorine) = CC(=O)NCNS(=O)(=O)C(Cl)S(C)(=O)=O + Cl (hydrogen chloride)	chlorination of a saturated carbon	-78	-75
CC(=O)NCNS(=O)(=O)CS(C)(=O)=O + ClCl (chlorine) = CS(=O)(=O)CS(=O)(=O)NCNC(=O)CCl + Cl (hydrogen chloride)	chlorination of a saturated carbon	-100	-94